Computed electron affinities of radicals (gas phase, 298.15 K, ±2 kJ/mol)

radical	anion	electron affinity (kJ/mol)
COC(=O)[CH]C(C)(C)CO	COC(=O)[CH-]C(C)(C)CO	183
COC(=O)CC(C)(C)C[O]	COC(=O)CC(C)(C)C[O-]	206